Electron affinities of radicals, calculated (isolated molecules, 298.15 K, machine-learned potential, ±0.03 eV)

radical                            anion                               electron affinity (eV)
CCOC(=O)c1cccc([O])c1              CCOC(=O)c1cccc([O-])c1              2.551
COc1coc([S])n1                     COc1coc([S-])n1                     2.579
[CH2]C(=O)Oc1cc2ccc(C(=O)OC)cc2o1  [CH2-]C(=O)Oc1cc2ccc(C(=O)OC)cc2o1  2.733
[CH2]S(=O)Cc1ccc(C(F)(F)F)cc1      [CH2-]S(=O)Cc1ccc(C(F)(F)F)cc1      2.152
CS(=O)[CH]c1ccc(C(F)(F)F)cc1       CS(=O)[CH-]c1ccc(C(F)(F)F)cc1       2.339